Reaction enthalpies from bond strengths, computed (gas phase, 298.15 K, bond dissociation enthalpies in kcal/mol, from a machine-learned potential, ±0.5 kcal/mol):

CCC(Cl)Cc1ccccc1 + F (hydrogen fluoride) -> CCC(F)Cc1ccccc1 + Cl (hydrogen chloride); broken C-Cl in CCC(Cl)Cc1ccccc1 86.3, F-H in F (hydrogen fluoride) 136.3; formed C-F in CCC(F)Cc1ccccc1 115.7, Cl-H in Cl (hydrogen chloride) 103.0; ΔH 222.6 - 218.7 = 3.9 kcal/mol